**Bond dissociation enthalpies (computed, gas phase, 298.15 K, ±0.6 kcal/mol)**

CC1CCC2CSC2C1

bond: radicals formed, bond dissociation enthalpy (kcal/mol)
C-C: [CH3] (methyl radical) + [CH]1CCC2CSC2C1, 89.0
C-H: CC1CCC2CS[C]2C1 + [H] (hydrogen atom), 91.9
C-H: CC1CCC2[CH]SC2C1 + [H] (hydrogen atom), 95.1
C-H: CC1[CH]C2SCC2CC1 + [H] (hydrogen atom), 95.6
C-H: C[C]1CCC2CSC2C1 + [H] (hydrogen atom), 96.9
C-H: CC1CC[C]2CSC2C1 + [H] (hydrogen atom), 97.5
C-H: CC1C[CH]C2CSC2C1 + [H] (hydrogen atom), 97.6
C-H: CC1[CH]CC2CSC2C1 + [H] (hydrogen atom), 99.5
C-H: [CH2]C1CCC2CSC2C1 + [H] (hydrogen atom), 102.1

COC(=O)C[Si](C)(C)c1cncc(O)c1O

O-H: COC(=O)C[Si](C)(C)c1cncc([O])c1O + [H] (hydrogen atom), 83.9
O-H: COC(=O)C[Si](C)(C)c1cncc(O)c1[O] + [H] (hydrogen atom), 87.0
C-O: [CH3] (methyl radical) + C[Si](C)(CC([O])=O)c1cncc(O)c1O, 88.5
C-Si: COC(=O)C[Si](C)c1cncc(O)c1O + [CH3] (methyl radical), 91.0
C-Si: [CH2]C(=O)OC + C[Si](C)c1cncc(O)c1O, 91.9
C-H: COC(=O)[CH][Si](C)(C)c1cncc(O)c1O + [H] (hydrogen atom), 94.5
C-C: CO[C]=O + [CH2][Si](C)(C)c1cncc(O)c1O, 97.0
C-H: [CH2]OC(=O)C[Si](C)(C)c1cncc(O)c1O + [H] (hydrogen atom), 98.5
C-H: [CH2][Si](C)(CC(=O)OC)c1cncc(O)c1O + [H] (hydrogen atom), 100.2
C-O: C[O] (methoxy radical) + C[Si](C)(C[C]=O)c1cncc(O)c1O, 102.1
C-H: COC(=O)C[Si](C)(C)c1[c]ncc(O)c1O + [H] (hydrogen atom), 104.4
C-H: COC(=O)C[Si](C)(C)c1cn[c]c(O)c1O + [H] (hydrogen atom), 108.2
C-Si: COC(=O)C[Si](C)C + Oc1[c]cncc1O, 110.1
C-O: COC(=O)C[Si](C)(C)c1cnc[c]c1O + [OH] (hydroxyl radical), 114.5
C-O: COC(=O)C[Si](C)(C)c1[c]c(O)cnc1 + [OH] (hydroxyl radical), 116.1